Acidities, computed (isolated molecules, 298.15 K, ±1.6 kJ/mol)

**C=CCN**

ion formed: atom | deprotonation enthalpy (kJ/mol)
C=CC[NH-]: N | 1650

**C=CCO (allyl alcohol)**

C=CC[O-]: O | 1565